# Calculated proton affinities (isolated molecules, 298.15 K, machine-learned potential, ±1.9 kJ/mol)

## C=CCSC=CCC

ion formed: atom | proton affinity (kJ/mol)
- C=CC[SH+]C=CCC: S | 855.7

## CON(SC)C(=O)O

- CON(SC)C(O)=[OH+]: O | 857.3
- CON([SH+]C)C(=O)O: S | 802.2
- CON(SC)C(=O)[OH2+]: O | 736.8

## NCCC(N)CBr

- NCCC([NH3+])CBr: N | 977.2
- NC(CBr)CC[NH3+]: N | 969.3

## COC1CCCC1O

- C[OH+]C1CCCC1O: O | 858.8

## C=CC(=C)SC

- C=CC(=C)[SH+]C: S | 834.3

## NC=CCBr

- [NH3+]C=CCBr: N | 863.8

## C#CC(C)CCCO

- C#CC(C)CCC[OH2+]: O | 840.1

## COCCN=C(C)OC

- COCC[NH+]=C(C)OC: N | 982.2

## C#CCNC(=O)OCN

- C#CCNC(=O)OC[NH3+]: N | 908.1
- C#CCNC(=[OH+])OCN: O | 896.8